Conformers of C=Cc1csc(S(N)(=O)=O)n1 (computed, isolated molecules, atoms numbered as in the SMILES, hydrogens last, ±0.1 kcal/mol)

| conformer | shape | ΔE (kcal/mol) |
| --- | --- | --- |
| 1 | C1-C2-C3-C4 -179°; S5-C6-S7-N8 -133°; C6-S7-N8-H16 -65° | 0.00 |
| 2 | C1-C2-C3-C4 -180°; S5-C6-S7-N8 179°; C6-S7-N8-H16 65° | 0.58 |
| 3 | C1-C2-C3-C4 -178°; S5-C6-S7-N8 -114°; C6-S7-N8-H16 -110° | 1.18 |
| 4 | C1-C2-C3-C4 -13°; S5-C6-S7-N8 135°; C6-S7-N8-H16 -67° | 1.26 |